# Tautomeric equilibria, calculated (gas phase, 298.15 K, ±1.7 kJ/mol)

| tautomer A | tautomer B | ΔH (A to B) (kJ/mol) | ΔG (A to B) (kJ/mol) |
| --- | --- | --- | --- |
| CCOC(=O)C(O)Cl | CCOC(O)C(=O)Cl | 47.3 | 44.8 |
| CCOC(=O)C(O)Cl | CCOC(O)=C(O)Cl | 131.2 | 128.1 |
| CCOC(=O)C(O)S | CCOC(O)C(=O)S | 36.3 | 38.2 |
| CCOC(=O)C(O)S | CCOC(O)C(O)=S | 53.7 | 55.4 |
| CCOC(=O)C(O)S | CCOC(O)=C(O)S | 105.8 | 106.0 |
| COC(=O)C(O)C(C)C | COC(O)C(O)=C(C)C | 103.6 | 100.9 |
| COC(=O)C(O)C(C)C | COC(O)C(=O)C(C)C | 62.9 | 61.9 |
| COC(=O)C(O)C(C)C | COC(O)=C(O)C(C)C | 117.2 | 115.0 |
| COC(=O)C(O)F | COC(O)=C(O)F | 144.6 | 143.2 |
| COC(=O)C(O)F | COC(O)C(=O)F | 31.9 | 30.7 |
| COC(=O)C(O)O | COC(O)C(=O)O | 1.7 | 2.8 |
| COC(=O)C(O)O | COC(O)=C(O)O | 121.3 | 121.7 |
| COC(=O)C(O)OC | COC(O)=C(O)OC | 132.0 | 128.8 |
| COC(=O)C(O)SC | COC(O)=C(O)SC | 107.5 | 104.9 |
| COC(=O)C(O)SC | COC(O)C(=O)SC | 29.3 | 28.5 |
| COC(O)C(=O)OCF | COC(=O)C(O)OCF | -17.0 | -16.4 |
| COC(O)C(=O)OCF | COC(O)=C(O)OCF | 111.2 | 109.5 |
| COC(O)C(=O)OCN | COC(O)=C(O)OCN | 121.1 | 120.7 |
| COC(O)C(=O)OCN | COC(=O)C(O)OCN | -0.9 | -1.5 |
| COC(O)C(=O)OCO | COC(=O)C(O)OCO | -2.4 | -3.8 |
| COC(O)C(=O)OCO | COC(O)=C(O)OCO | 123.0 | 122.8 |
| COC(O)C(=O)OCS | COC(=O)C(O)OCS | 2.0 | 1.7 |
| COC(O)C(=O)OCS | COC(O)=C(O)OCS | 130.7 | 127.7 |
| COCOC(=O)C(O)F | COCOC(O)=C(O)F | 127.1 | 128.5 |
| COCOC(=O)C(O)F | COCOC(O)C(=O)F | 30.4 | 31.2 |